Distorted molecules: computed positions (Å), relaxed positions (Å), forces (eV/Å, ±0.009) and work on the way back, half of force times distance (eV); atoms in the order of the SMILES, hydrogens last

C#CC[C@H](N)CCO

atom	x (Å)	y (Å)	z (Å)	x0 (Å)	y0 (Å)	z0 (Å)	Fx (eV/Å)	Fy (eV/Å)	Fz (eV/Å)	work (eV)
C1	2.541	1.115	1.989	2.541	1.115	1.989	-0.012	0.002	-0.020	0.000
C2	1.855	1.248	1.006	1.855	1.248	1.006	0.011	-0.009	0.030	0.000
C3	1.016	1.356	-0.184	1.016	1.356	-0.184	0.003	0.036	-0.017	0.000
C4	0.258	0.058	-0.505	0.258	0.058	-0.505	0.087	-0.102	0.005	0.000
N5	-0.430	0.122	-1.797	-0.430	0.122	-1.797	-0.018	0.032	-0.032	0.000
C6	-0.741	-0.292	0.589	-0.741	-0.292	0.589	2.429	-2.343	-0.065	0.000
C7	-1.380	-1.660	0.411	-1.380	-1.660	0.411	0.099	-0.080	0.009	0.000
O8	-2.253	-1.729	-0.699	-2.253	-1.729	-0.699	-0.016	0.022	-0.013	0.000
H9	3.147	1.009	2.854	3.147	1.009	2.854	0.001	0.004	-0.002	0.000
H10	1.642	1.625	-1.038	1.642	1.625	-1.038	-0.013	-0.006	0.011	0.000
H11	0.293	2.165	-0.050	0.293	2.165	-0.050	0.012	-0.005	-0.001	0.000
H12	0.990	-0.752	-0.575	0.990	-0.752	-0.575	0.003	0.017	-0.014	0.000
H13	-1.078	0.903	-1.807	-1.078	0.903	-1.807	0.016	-0.015	-0.004	0.000
H14	0.230	0.277	-2.549	0.230	0.277	-2.549	-0.015	-0.002	0.020	0.000
H15	-0.225	-0.264	1.550	-0.225	-0.264	1.550	0.043	-0.050	-0.009	0.000
H16	-1.463	0.410	0.614	-1.526	0.471	0.617	-2.604	2.515	0.092	0.159
H17	-0.589	-2.416	0.330	-0.589	-2.416	0.330	-0.023	-0.009	0.006	0.000
H18	-1.976	-1.904	1.289	-1.976	-1.904	1.289	-0.004	0.002	0.003	0.000
H19	-1.772	-1.329	-1.435	-1.772	-1.329	-1.435	0.001	-0.005	0.000	0.000

Sum of the work: 0.159 eV. Energy above the relaxed shape: 0.146 eV

CC(=O)N[C@H]1CC[C@H](S)C1=O

atom	x (Å)	y (Å)	z (Å)	x0 (Å)	y0 (Å)	z0 (Å)	Fx (eV/Å)	Fy (eV/Å)	Fz (eV/Å)	work (eV)
C1	-1.806	-0.051	-3.232	-1.806	-0.051	-3.232	0.023	0.005	-0.008	0.000
C2	-1.383	0.497	-1.893	-1.383	0.497	-1.893	0.006	-0.017	0.007	0.000
O3	-1.825	1.537	-1.441	-1.825	1.537	-1.441	-0.004	0.013	0.002	0.000
N4	-0.481	-0.256	-1.203	-0.481	-0.256	-1.203	-0.028	0.019	-0.012	0.000
C5	0.110	0.250	0.000	0.110	0.250	0.000	-0.003	0.002	0.046	0.000
C6	-0.728	0.242	1.277	-0.728	0.242	1.277	-0.081	0.080	0.032	0.000
C7	0.341	0.415	2.367	0.341	0.415	2.367	-0.641	-0.320	-0.196	0.000
C8	1.499	-0.478	1.900	1.499	-0.478	1.900	-0.596	0.774	0.521	0.000
S9	2.970	0.407	2.449	3.113	0.225	2.316	2.300	-3.276	-2.347	0.619
C10	1.305	-0.594	0.396	1.305	-0.594	0.396	0.284	0.150	0.000	0.000
O11	1.933	-1.307	-0.348	1.933	-1.307	-0.348	-0.018	-0.008	0.058	0.000
H12	-1.337	-1.003	-3.468	-1.337	-1.003	-3.468	-0.005	0.004	-0.005	0.000
H13	-1.552	0.678	-3.997	-1.552	0.678	-3.997	0.000	-0.004	0.000	0.000
H14	-2.886	-0.171	-3.232	-2.886	-0.171	-3.232	-0.021	-0.002	0.007	0.000
H15	0.023	-0.990	-1.674	0.023	-0.990	-1.674	0.013	-0.020	-0.009	0.000
H16	0.468	1.277	-0.154	0.468	1.277	-0.154	0.006	-0.014	-0.001	0.000
H17	-1.227	-0.725	1.374	-1.227	-0.725	1.374	-0.003	-0.001	0.009	0.000
H18	-1.479	1.025	1.278	-1.479	1.025	1.278	-0.029	0.002	-0.030	0.000
H19	-0.010	0.146	3.358	-0.010	0.146	3.358	-0.027	-0.005	0.022	0.000
H20	0.667	1.456	2.397	0.667	1.456	2.397	-0.021	0.008	-0.020	0.000
H21	1.419	-1.480	2.321	1.419	-1.480	2.321	0.210	0.031	0.073	0.000
H22	3.833	-0.690	1.655	3.833	-0.690	1.655	-1.367	2.580	1.851	0.000

Sum of the work: 0.619 eV. Energy above the relaxed shape: 0.749 eV